Calculated conformers (isolated molecules, atoms numbered as in the SMILES, hydrogens last, from a machine-learned potential, ±0.1 kcal/mol):

C/N=C(\CS(C)(=O)=O)C1CC1:

conformer,shape,ΔE (kcal/mol)
1,N2-C3-C4-S5 101°; C3-C4-S5-C6 -60°; N2-C3-C9-C10 -13°,0.00
2,N2-C3-C4-S5 -84°; C3-C4-S5-C6 -57°; N2-C3-C9-C10 -31°,0.01
3,N2-C3-C4-S5 -111°; C3-C4-S5-C6 51°; N2-C3-C9-C10 33°,0.34
4,N2-C3-C4-S5 97°; C3-C4-S5-C6 179°; N2-C3-C9-C10 51°,0.94
5,N2-C3-C4-S5 -95°; C3-C4-S5-C6 -180°; N2-C3-C9-C10 -46°,1.03

CC(=O)NC(C)(C)Cc1ccccc1:

conformer,shape,ΔE (kcal/mol)
1,C1-C2-N4-C5 178°; C2-N4-C5-C6 -180°; N4-C5-C8-C9 -55°; C5-C8-C9-C10 89°,0.00
2,C1-C2-N4-C5 -171°; C2-N4-C5-C6 60°; N4-C5-C8-C9 -55°; C5-C8-C9-C10 96°,1.31
3,C1-C2-N4-C5 -180°; C2-N4-C5-C6 59°; N4-C5-C8-C9 178°; C5-C8-C9-C10 90°,1.44
4,C1-C2-N4-C5 177°; C2-N4-C5-C6 -59°; N4-C5-C8-C9 -180°; C5-C8-C9-C10 -90°,2.14